## Tautomeric equilibria (computed, isolated molecules, 298.15 K, machine-learned potential, ±0.8 kcal/mol)

tautomer A	tautomer B	ΔH (A to B) (kcal/mol)	ΔG (A to B) (kcal/mol)
O=S(=O)(Nc1ccccc1)c1cccc(C=NO)c1	O=NCc1cccc(S(=O)(=O)Nc2ccccc2)c1	17.9	17.7
O=S(=O)(Nc1ccccc1)c1cccc(O)n1	O=c1cccc(S(=O)(=O)Nc2ccccc2)[nH]1	2.3	2.2